Calculated conformers of O=[N+]([O-])/C=C\[C@@H]1C[C@H]1CO (isolated molecules, atoms numbered as in the SMILES, hydrogens last, machine-learned potential, ±0.1 kcal/mol)

conformer: shape | energy above the lowest (kcal/mol)
1: O1-N2-C4-C5 -17°; C4-C5-C6-C7 -177°; C7-C8-C9-O10 146°; C8-C9-O10-H19 -53° | 0.00
2: O1-N2-C4-C5 -3°; C4-C5-C6-C7 -148°; C7-C8-C9-O10 -86°; C8-C9-O10-H19 56° | 1.10
3: O1-N2-C4-C5 179°; C4-C5-C6-C7 -149°; C7-C8-C9-O10 -84°; C8-C9-O10-H19 -175° | 1.57
4: O1-N2-C4-C5 -5°; C4-C5-C6-C7 -152°; C7-C8-C9-O10 29°; C8-C9-O10-H19 165° | 1.69